Tautomeric equilibria, computed (gas phase, 298.15 K, ±1.7 kJ/mol)

tautomer A	tautomer B	ΔH (A to B) (kJ/mol)	ΔG (A to B) (kJ/mol)
CNC(=O)OCC(C)=O	CN=C(O)OC=C(C)O	125.1	126.8
CNC(=O)OCC(C)=O	CN=C(O)OCC(C)=O	80.9	81.5
CNC(=O)OCC(C)=O	C=C(O)COC(O)=NC	112.3	117.9
CNC(=O)OCC(C)=O	C=C(O)COC(=O)NC	40.4	45.5